Distorted molecules, computed positions (Å), displacements from the relaxed shape (Å), forces (eV/Å, ±0.009) and work on the way back, half of force times distance (eV). Atoms in the order of the SMILES, hydrogens last

NC(=O)[C@H](Br)CCc1ccc(Cl)cc1

N1: at (1.76, 3.53, -1.26); moved by (0.00, 0.00, 0.00); force (-0.02, -0.01, 0.02); work (0.00)
C2: at (1.64, 2.19, -1.20); moved by (0.00, 0.00, 0.00); force (-0.02, 0.02, 0.00); work (0.00)
O3: at (2.33, 1.42, -1.85); moved by (0.00, 0.00, 0.00); force (0.02, -0.01, -0.01); work (0.00)
C4: at (0.61, 1.57, -0.26); moved by (0.00, 0.00, 0.00); force (0.01, 0.01, 0.03); work (0.00)
Br5: at (-0.61, 2.87, 0.55); moved by (0.00, 0.00, 0.00); force (0.00, 0.00, -0.01); work (0.00)
C6: at (1.31, 0.75, 0.82); moved by (0.00, 0.00, 0.00); force (-0.14, -0.13, -0.08); work (0.00)
C7: at (0.37, -0.09, 1.67); moved by (0.00, 0.00, 0.00); force (-1.23, -0.12, -0.48); work (0.00)
C8: at (-0.59, -1.01, 0.83); moved by (-0.11, 0.02, -0.02); force (8.49, -1.47, 1.25); work (0.49)
C9: at (-1.83, -0.78, 0.64); moved by (0.00, 0.00, 0.00); force (-4.98, 1.23, -0.50); work (0.00)
C10: at (-2.61, -1.62, -0.15); moved by (0.00, 0.00, 0.00); force (-0.38, -0.64, -0.54); work (0.00)
C11: at (-2.02, -2.73, -0.74); moved by (0.00, 0.00, 0.00); force (-0.60, 0.43, 0.12); work (0.00)
Cl12: at (-2.97, -3.78, -1.72); moved by (0.00, 0.00, 0.00); force (0.02, -0.01, 0.00); work (0.00)
C13: at (-0.66, -2.99, -0.56); moved by (0.00, 0.00, 0.00); force (0.75, 0.05, 0.25); work (0.00)
C14: at (0.09, -2.14, 0.23); moved by (0.00, 0.00, 0.00); force (-1.71, 0.52, -0.12); work (0.00)
H15: at (1.12, 4.13, -0.77); moved by (0.00, 0.00, 0.00); force (0.00, 0.00, 0.00); work (0.00)
H16: at (2.42, 3.91, -1.90); moved by (0.00, 0.00, 0.00); force (0.02, 0.01, -0.02); work (0.00)
H17: at (-0.03, 0.94, -0.86); moved by (0.00, 0.00, 0.00); force (0.00, -0.01, -0.01); work (0.00)
H18: at (2.01, 0.11, 0.28); moved by (0.00, 0.00, 0.00); force (0.01, 0.00, -0.01); work (0.00)
H19: at (1.89, 1.42, 1.45); moved by (0.00, 0.00, 0.00); force (0.00, -0.02, 0.02); work (0.00)
H20: at (-0.28, 0.56, 2.26); moved by (0.00, 0.00, 0.00); force (0.11, 0.13, 0.13); work (0.00)
H21: at (0.97, -0.66, 2.38); moved by (0.00, 0.00, 0.00); force (-0.15, -0.19, -0.12); work (0.00)
H22: at (-2.29, 0.08, 1.11); moved by (0.00, 0.00, 0.00); force (-0.13, 0.03, -0.02); work (0.00)
H23: at (-3.66, -1.43, -0.30); moved by (0.00, 0.00, 0.00); force (0.00, -0.03, -0.02); work (0.00)
H24: at (-0.22, -3.86, -1.03); moved by (0.00, 0.00, 0.00); force (-0.01, -0.04, -0.03); work (0.00)
H25: at (1.15, -2.35, 0.37); moved by (0.00, 0.00, 0.00); force (-0.09, 0.24, 0.14); work (0.00)

Sum of the work: 0.49 eV. Energy above the relaxed shape: 0.45 eV

COC(=O)c1cc(CC(C)=O)on1

C1: at (-3.26, 2.62, 1.98); moved by (0.01, 0.01, -0.01); force (2.14, 3.31, -0.68); work (-0.03)
O2: at (-2.27, 1.65, 1.83); moved by (-0.03, 0.02, 0.01); force (2.11, -0.70, -0.96); work (0.04)
C3: at (-1.36, 1.92, 0.83); moved by (0.06, 0.05, 0.03); force (-0.52, -2.99, 1.38); work (0.07)
O4: at (-1.51, 2.82, 0.08); moved by (-0.02, 0.00, 0.02); force (0.40, 1.65, -1.23); work (0.02)
C5: at (-0.27, 0.82, 0.68); moved by (0.11, -0.01, 0.03); force (-5.76, 3.46, 1.45); work (0.31)
C6: at (0.59, 0.81, -0.36); moved by (-0.04, -0.01, -0.01); force (2.45, 1.92, -2.23); work (0.05)
C7: at (1.32, -0.28, -0.07); moved by (-0.01, 0.03, 0.02); force (0.55, -0.66, -1.05); work (0.02)
C8: at (2.44, -0.99, -0.74); moved by (-0.03, 0.00, 0.01); force (-0.95, -0.36, -0.89); work (-0.01)
C9: at (1.98, -1.97, -1.89); moved by (-0.06, 0.02, -0.07); force (1.98, -0.05, -0.28); work (0.05)
C10: at (0.86, -2.91, -1.48); moved by (-0.06, 0.02, 0.00); force (3.58, -2.37, -1.03); work (0.13)
O11: at (2.59, -2.00, -2.97); moved by (-0.03, 0.01, -0.08); force (-1.67, 0.12, 2.48); work (0.07)
O12: at (0.75, -0.87, 0.97); moved by (-0.03, 0.07, -0.01); force (2.11, -4.12, 0.57); work (0.18)
N13: at (-0.32, -0.25, 1.43); moved by (-0.02, -0.04, -0.01); force (0.08, 1.70, 0.27); work (0.04)
H14: at (-3.79, 2.29, 2.77); moved by (0.07, 0.03, -0.06); force (-1.83, -0.80, 2.68); work (0.16)
H15: at (-2.78, 3.66, 2.22); moved by (0.05, 0.08, 0.02); force (-0.95, -1.84, -0.51); work (0.10)
H16: at (-3.90, 2.72, 1.14); moved by (-0.02, 0.04, 0.04); force (-0.30, 0.08, -0.99); work (0.02)
H17: at (0.82, 1.59, -1.13); moved by (0.03, 0.05, 0.00); force (-0.58, -0.97, 1.02); work (0.03)
H18: at (3.11, -0.31, -1.18); moved by (-0.02, -0.05, 0.03); force (0.58, 1.18, -0.75); work (0.05)
H19: at (3.03, -1.45, 0.01); moved by (-0.01, 0.09, 0.00); force (0.26, -1.10, 0.57); work (0.05)
H20: at (0.84, -3.68, -2.31); moved by (0.03, -0.01, -0.04); force (-0.57, 0.80, 1.29); work (0.04)
H21: at (0.05, -2.31, -1.39); moved by (0.06, 0.06, -0.01); force (-3.03, 1.43, 0.06); work (0.05)
H22: at (1.06, -3.35, -0.46); moved by (-0.04, 0.06, 0.06); force (-0.07, 0.32, -1.18); work (0.02)

Sum of the work: 1.46 eV. Energy above the relaxed shape: 1.44 eV

CN(/C=C\Cc1ccccc1)CC1CC1

C1: at (-1.06, -2.86, -1.50); moved by (-0.01, -0.06, -0.02); force (-1.22, 0.18, 3.26); work (0.03)
N2: at (-0.52, -1.59, -1.18); moved by (0.01, -0.09, -0.08); force (0.80, 1.93, 2.22); work (0.17)
C3: at (-0.87, -0.49, -1.97); moved by (0.09, -0.06, -0.10); force (1.01, 4.47, 6.47); work (0.41)
C4: at (-0.89, 0.99, -1.55); moved by (0.10, 0.09, 0.11); force (-2.63, -6.09, -7.40); work (0.81)
C5: at (-0.63, 1.75, -0.37); moved by (-0.03, 0.05, 0.08); force (4.35, -6.32, -0.54); work (0.24)
C6: at (0.84, 1.93, -0.25); moved by (-0.04, -0.06, 0.04); force (3.77, 2.64, 1.17); work (0.13)
C7: at (1.33, 3.01, 0.52); moved by (0.04, 0.04, -0.09); force (-3.16, -0.09, 2.65); work (0.18)
C8: at (2.66, 3.18, 0.84); moved by (0.02, -0.06, 0.03); force (1.80, -0.32, -1.98); work (0.00)
C9: at (3.73, 2.54, 0.14); moved by (0.12, 0.01, 0.04); force (-9.21, -3.78, -3.34); work (0.64)
C10: at (3.32, 1.46, -0.90); moved by (0.11, -0.09, -0.10); force (-10.77, 10.88, 12.19); work (1.69)
C11: at (1.91, 1.29, -0.90); moved by (0.05, 0.01, 0.10); force (-1.61, -3.42, -4.33); work (0.27)
C12: at (-0.28, -1.44, 0.30); moved by (0.04, -0.11, -0.03); force (-4.43, 11.62, -2.42); work (0.69)
C13: at (-1.58, -1.23, 1.19); moved by (0.00, 0.02, 0.05); force (-0.09, -0.24, -3.35); work (0.09)
C14: at (-1.55, -1.50, 2.63); moved by (-0.06, 0.01, 0.01); force (9.04, -6.87, -5.40); work (0.33)
C15: at (-2.06, -2.55, 1.73); moved by (0.11, -0.04, 0.00); force (-7.00, 1.60, 0.23); work (0.42)
H16: at (-1.05, -3.03, -2.46); moved by (-0.06, -0.12, 0.10); force (0.11, -0.44, -5.37); work (0.25)
H17: at (-2.10, -3.02, -1.20); moved by (-0.01, -0.08, -0.02); force (-0.28, 0.20, 0.41); work (0.01)
H18: at (-0.49, -3.66, -1.13); moved by (-0.04, -0.09, -0.11); force (0.92, -0.82, 1.02); work (0.04)
H19: at (-1.19, -0.84, -2.86); moved by (0.09, -0.08, 0.00); force (-0.98, -0.08, -3.09); work (0.04)
H20: at (-1.26, 1.46, -2.57); moved by (0.04, -0.01, -0.05); force (0.95, -0.26, 2.51); work (0.04)
H21: at (-0.98, 1.26, 0.47); moved by (-0.03, 0.02, 0.00); force (-0.72, -0.83, 1.91); work (0.00)
H22: at (-1.02, 2.60, -0.44); moved by (0.10, -0.06, 0.06); force (-3.39, 7.14, -0.51); work (0.40)
H23: at (0.54, 3.59, 1.22); moved by (-0.01, 0.06, 0.06); force (1.73, -1.02, -1.81); work (0.09)
H24: at (2.87, 3.99, 1.50); moved by (-0.07, -0.02, -0.01); force (0.48, 0.46, 0.70); work (0.02)
H25: at (4.62, 2.73, 0.40); moved by (-0.04, -0.01, 0.15); force (6.88, 1.34, 1.58); work (0.03)
H26: at (3.89, 1.03, -1.39); moved by (-0.06, 0.03, -0.03); force (9.33, -7.24, -8.17); work (0.27)
H27: at (1.37, 0.52, -1.77); moved by (-0.18, 0.00, -0.07); force (2.07, 1.72, 2.37); work (0.27)
H28: at (0.35, -0.31, 0.55); moved by (0.05, 0.14, 0.07); force (-1.26, -3.73, -1.12); work (0.33)
H29: at (0.20, -2.17, 0.60); moved by (-0.07, 0.01, -0.07); force (4.74, -6.86, 2.91); work (0.30)
H30: at (-2.32, -0.45, 0.76); moved by (-0.03, 0.04, -0.07); force (1.23, -1.59, 0.80); work (0.08)
H31: at (-2.03, -0.93, 3.15); moved by (0.07, -0.01, -0.13); force (-5.74, 5.78, 6.27); work (0.64)
H32: at (-0.49, -1.78, 2.93); moved by (0.03, -0.01, -0.08); force (-1.34, 0.85, 0.37); work (0.04)
H33: at (-1.75, -3.50, 1.46); moved by (-0.09, -0.06, -0.07); force (1.70, -1.30, -0.09); work (0.03)
H34: at (-3.28, -2.67, 1.77); moved by (-0.03, -0.09, -0.01); force (2.92, 0.48, -0.13); work (0.06)

Sum of the work: 9.06 eV. Energy above the relaxed shape: 8.78 eV

O/N=C(\Cc1ccncc1)C1CCC1

O1: at (-0.56, -2.25, 2.20); moved by (0.00, -0.03, 0.11); force (-0.12, 2.15, -10.26); work (0.60)
N2: at (0.28, -1.09, 1.98); moved by (0.00, 0.00, 0.00); force (-0.08, -0.31, 1.13); work (0.00)
C3: at (0.41, -0.71, 0.76); moved by (0.00, 0.00, 0.00); force (-0.49, -0.68, 0.06); work (0.00)
C4: at (-0.22, -1.38, -0.43); moved by (0.00, 0.00, 0.00); force (-0.01, 0.01, -0.01); work (0.00)
C5: at (-1.44, -0.62, -0.88); moved by (0.00, 0.00, 0.00); force (-0.03, 0.02, 0.00); work (0.00)
C6: at (-2.53, -0.45, -0.03); moved by (0.00, 0.00, 0.00); force (0.03, 0.00, -0.03); work (0.00)
C7: at (-3.63, 0.27, -0.48); moved by (0.00, 0.00, 0.00); force (0.00, 0.01, 0.00); work (0.00)
N8: at (-3.72, 0.83, -1.69); moved by (0.00, 0.00, 0.00); force (0.01, -0.01, 0.01); work (0.00)
C9: at (-2.67, 0.66, -2.50); moved by (0.00, 0.00, 0.00); force (-0.02, 0.00, 0.00); work (0.00)
C10: at (-1.52, -0.04, -2.14); moved by (0.00, 0.00, 0.00); force (0.02, 0.00, 0.00); work (0.00)
C11: at (1.25, 0.49, 0.51); moved by (0.00, 0.00, 0.00); force (0.02, 0.04, 0.09); work (0.00)
C12: at (2.05, 1.15, 1.65); moved by (0.00, 0.00, 0.00); force (0.02, -0.01, 0.00); work (0.00)
C13: at (3.19, 1.41, 0.64); moved by (0.00, 0.00, 0.00); force (-0.01, 0.02, 0.01); work (0.00)
C14: at (2.59, 0.30, -0.25); moved by (0.00, 0.00, 0.00); force (0.00, -0.03, -0.02); work (0.00)
H15: at (-0.53, -2.40, 3.03); moved by (0.00, 0.00, 0.00); force (0.71, -1.13, 8.96); work (0.00)
H16: at (-0.49, -2.40, -0.18); moved by (0.00, 0.00, 0.00); force (0.00, -0.02, 0.04); work (0.00)
H17: at (0.51, -1.40, -1.24); moved by (0.00, 0.00, 0.00); force (0.00, -0.02, -0.01); work (0.00)
H18: at (-2.52, -0.87, 0.97); moved by (0.00, 0.00, 0.00); force (-0.01, -0.01, 0.02); work (0.00)
H19: at (-4.49, 0.41, 0.17); moved by (0.00, 0.00, 0.00); force (0.00, 0.00, 0.00); work (0.00)
H20: at (-2.75, 1.12, -3.48); moved by (0.00, 0.00, 0.00); force (0.00, 0.00, 0.00); work (0.00)
H21: at (-0.71, -0.13, -2.85); moved by (0.00, 0.00, 0.00); force (0.00, 0.00, 0.00); work (0.00)
H22: at (0.65, 1.24, -0.02); moved by (0.00, 0.00, 0.00); force (-0.01, -0.02, 0.00); work (0.00)
H23: at (1.60, 2.00, 2.15); moved by (0.00, 0.00, 0.00); force (0.00, 0.00, -0.01); work (0.00)
H24: at (2.33, 0.41, 2.39); moved by (0.00, 0.00, 0.00); force (-0.01, 0.00, 0.00); work (0.00)
H25: at (4.21, 1.28, 0.99); moved by (0.00, 0.00, 0.00); force (0.00, 0.00, -0.01); work (0.00)
H26: at (3.09, 2.38, 0.17); moved by (0.00, 0.00, 0.00); force (0.00, -0.01, 0.00); work (0.00)
H27: at (2.60, 0.45, -1.33); moved by (0.00, 0.00, 0.00); force (-0.01, 0.00, 0.01); work (0.00)
H28: at (3.03, -0.67, -0.02); moved by (0.00, 0.00, 0.00); force (0.00, 0.01, 0.00); work (0.00)

Sum of the work: 0.60 eV. Energy above the relaxed shape: 0.54 eV